# Conformers of CP(C)[C@H]1c2ccccc2S[C@H]1N[C@H]1CCCCCO1, calculated (gas phase, atoms numbered as in the SMILES, hydrogens last, from a machine-learned potential, ±0.4 kJ/mol)

| conformer | shape | ΔE (kJ/mol) |
| --- | --- | --- |
| 1 | C1-P2-C4-C5 -168°; S11-C12-N13-C14 -67°; C12-N13-C14-C15 159° | 0.0 |
| 2 | C1-P2-C4-C5 -173°; S11-C12-N13-C14 -67°; C12-N13-C14-C15 174° | 1.0 |
| 3 | C1-P2-C4-C5 -21°; S11-C12-N13-C14 -152°; C12-N13-C14-C15 -175° | 4.3 |
| 4 | C1-P2-C4-C5 -45°; S11-C12-N13-C14 -85°; C12-N13-C14-C15 176° | 9.5 |
| 5 | C1-P2-C4-C5 -23°; S11-C12-N13-C14 -146°; C12-N13-C14-C15 -179° | 12.0 |